Calculated electron affinities of radicals (isolated molecules, 298.15 K, machine-learned potential, ±0.5 kcal/mol)

| radical | anion | electron affinity (kcal/mol) |
| --- | --- | --- |
| [CH2]S(=O)(=O)c1nccc(CO)n1 | [CH2-]S(=O)(=O)c1nccc(CO)n1 | 60.6 |
| CS(=O)(=O)c1nccc(C[O])n1 | CS(=O)(=O)c1nccc(C[O-])n1 | 67.0 |
| [CH2]S(=O)(=O)c1nccc([SiH3])n1 | [CH2-]S(=O)(=O)c1nccc([SiH3])n1 | 55.4 |
| [CH2]S(=O)(=O)c1ncccn1 | [CH2-]S(=O)(=O)c1ncccn1 | 56.0 |
| [CH2]S(=O)c1ccncn1 | [CH2-]S(=O)c1ccncn1 | 49.6 |